Computed electron affinities of radicals (gas phase, 298.15 K, machine-learned potential, ±3 kJ/mol)

radical: anion | electron affinity (kJ/mol)
CN(C)C1CC[C](C#N)CC1: CN(C)C1CC[C-](C#N)CC1 | 131
CN(C)COC(=O)[N]Cc1ccccc1: CN(C)COC(=O)[N-]Cc1ccccc1 | 280
CSc1nc(C([O])c2scc(N(C)C)c2C=NO)no1: CSc1nc(C([O-])c2scc(N(C)C)c2C=NO)no1 | 296
CSc1nc(C(O)c2scc(N(C)C)c2C=N[O])no1: CSc1nc(C(O)c2scc(N(C)C)c2C=N[O-])no1 | 251